Calculated geometry and vibrations (isolated molecules, Å, at the energy minimum):

**C=CC=C=Cc1ccc([N+](=O)[O-])cc1, C11H9NO2**

Vibrational wavenumbers, cm⁻¹: 29, 41, 58, 93, 126, 138, 206, 217, 312, 326, 348, 395, 418, 484, 501, 528, 595, 639, 645, 684, 702, 761, 809, 820, 850, 873, 879, 907, 924, 929, 986, 999, 1018, 1033, 1094, 1123, 1134, 1184, 1197, 1223, 1280, 1315, 1327, 1343, 1385, 1398, 1450, 1483, 1536, 1582, 1646, 1652, 1670, 1993, 3137, 3144, 3152, 3177, 3189, 3191, 3235, 3235, 3249
Zero-point energy: 454.6 kJ/mol
Entropy at 298.15 K (vibrations below 60 cm^-1 counted as 60): 471.0 J/(mol K)
Rotational constants (GHz): 2.068, 0.255, 0.231

23
C=CC=C=Cc1ccc([N+](=O)[O-])cc1 C11H9NO2
C 1.2959 -4.3612 2.2357
C 0.5734 -3.2627 1.9943
C 1.1252 -1.9150 2.0930
C 0.4326 -0.8243 1.8597
C -0.2606 0.2625 1.6117
C -0.3709 0.8977 0.2907
C -1.1070 2.0777 0.1617
C -1.2337 2.7090 -1.0676
C -0.6144 2.1401 -2.1675
N -0.7433 2.7969 -3.4718
O -1.3845 3.8366 -3.5225
O -0.2016 2.2653 -4.4302
C 0.1234 0.9670 -2.0765
C 0.2418 0.3512 -0.8430
H 2.3373 -4.2942 2.5204
H 0.8617 -5.3459 2.1543
H -0.4682 -3.3436 1.7111
H 2.1683 -1.8200 2.3790
H -0.7919 0.7404 2.4281
H -1.5841 2.5050 1.0330
H -1.7972 3.6211 -1.1832
H 0.5866 0.5598 -2.9611
H 0.8111 -0.5634 -0.7495

**O=C(Cc1cncc2cncnc12)c1c[nH]nn1, C11H8N6O**

Vibrational wavenumbers, cm⁻¹: 15, 39, 56, 77, 132, 155, 171, 187, 254, 268, 306, 411, 425, 451, 487, 517, 528, 558, 561, 614, 627, 668, 690, 729, 732, 798, 829, 845, 850, 899, 916, 939, 957, 970, 979, 979, 1016, 1037, 1085, 1094, 1115, 1123, 1150, 1193, 1232, 1268, 1280, 1304, 1316, 1336, 1355, 1390, 1394, 1418, 1436, 1445, 1459, 1494, 1524, 1588, 1614, 1628, 1656, 1755, 3057, 3108, 3152, 3155, 3174, 3192, 3301, 3662
Zero-point energy: 497.2 kJ/mol
Entropy at 298.15 K (vibrations below 60 cm^-1 counted as 60): 492.6 J/(mol K)
Rotational constants (GHz): 0.962, 0.241, 0.210

26
O=C(Cc1cncc2cncnc12)c1c[nH]nn1 C11H8N6O
O -1.6085 0.1677 -0.9474
C -1.5189 -0.3594 0.1404
C -0.5499 0.1015 1.2114
C 0.4432 1.0817 0.6820
C 0.4180 2.4150 1.0074
N 1.2840 3.3568 0.5398
C 2.2144 2.9578 -0.2918
C 2.3537 1.6122 -0.7066
C 3.3455 1.1493 -1.5963
N 3.4387 -0.1104 -1.9529
C 2.5171 -0.9504 -1.4067
N 1.5492 -0.6545 -0.5738
C 1.4546 0.6542 -0.2122
C -2.3891 -1.4947 0.4941
C -3.3423 -2.1031 -0.2870
N -3.8335 -3.0672 0.5074
N -3.2359 -3.0740 1.7159
N -2.3589 -2.1200 1.7071
H -1.1348 0.5368 2.0244
H -0.0594 -0.7820 1.6200
H -0.3378 2.7864 1.6881
H 2.9009 3.7089 -0.6674
H 4.0693 1.8408 -2.0145
H 2.6055 -1.9868 -1.7041
H -3.6751 -1.9218 -1.2911
H -4.5497 -3.7448 0.3137

**CC(=O)OC[C@@H](CO)OC(C)=O, C7H12O5**

Vibrational wavenumbers, cm⁻¹: 38, 62, 83, 89, 104, 119, 130, 152, 196, 235, 283, 307, 344, 419, 439, 502, 596, 608, 615, 644, 669, 721, 803, 854, 918, 943, 976, 1006, 1047, 1072, 1073, 1087, 1119, 1143, 1171, 1257, 1271, 1287, 1303, 1329, 1392, 1402, 1412, 1427, 1436, 1466, 1480, 1483, 1485, 1488, 1490, 1502, 1782, 1799, 3020, 3067, 3067, 3084, 3097, 3105, 3142, 3148, 3171, 3181, 3182, 3727
Zero-point energy: 514.7 kJ/mol
Entropy at 298.15 K (vibrations below 60 cm^-1 counted as 60): 481.3 J/(mol K)
Rotational constants (GHz): 1.305, 0.739, 0.554

24
CC(=O)OC[C@@H](CO)OC(C)=O C7H12O5
C -2.9696 -1.8279 -0.2978
C -2.0032 -0.6843 -0.2312
O -1.9305 0.1141 0.6676
O -1.2181 -0.6637 -1.3252
C -0.2393 0.3838 -1.4001
C 1.0944 -0.1126 -0.8849
C 2.2479 0.8044 -1.2915
O 1.9186 2.1669 -1.3841
O 1.0142 -0.4168 0.5279
C 0.8848 0.5840 1.4101
C 0.5683 0.0646 2.7757
O 1.0007 1.7551 1.1331
H -2.4210 -2.7634 -0.3842
H -3.5946 -1.7280 -1.1824
H -3.5832 -1.8336 0.5955
H -0.1456 0.6328 -2.4536
H -0.5820 1.2545 -0.8504
H 1.2833 -1.0978 -1.3092
H 3.0871 0.6264 -0.6120
H 2.5612 0.5024 -2.2906
H 1.6139 2.4210 -0.5033
H 0.8132 0.8179 3.5162
H 1.1013 -0.8616 2.9698
H -0.5015 -0.1380 2.8044

**C=C(S)/C=C\c1ccc(Cl)cc1, C10H9ClS**

Vibrational wavenumbers, cm⁻¹: 27, 36, 76, 125, 157, 195, 226, 292, 310, 353, 361, 415, 440, 466, 560, 596, 636, 658, 680, 727, 782, 787, 832, 841, 867, 902, 955, 959, 969, 984, 993, 1034, 1120, 1126, 1184, 1200, 1201, 1247, 1308, 1335, 1418, 1429, 1454, 1531, 1610, 1642, 1654, 1684, 2704, 3144, 3151, 3164, 3180, 3197, 3212, 3214, 3248
Zero-point energy: 410.3 kJ/mol
Entropy at 298.15 K (vibrations below 60 cm^-1 counted as 60): 453.8 J/(mol K)
Rotational constants (GHz): 1.699, 0.307, 0.279

21
C=C(S)/C=C\c1ccc(Cl)cc1 C10H9ClS
C 2.1958 -0.1633 1.5390
C 2.2488 0.8375 0.6553
S 2.7284 2.4551 1.1909
C 2.0349 0.6637 -0.7904
C 0.9271 0.1926 -1.3826
C -0.3522 -0.1858 -0.7620
C -1.0982 -1.2171 -1.3378
C -2.3228 -1.6061 -0.8098
C -2.8179 -0.9378 0.3000
Cl -4.3495 -1.3995 0.9608
C -2.1101 0.1085 0.8802
C -0.8837 0.4785 0.3483
H 2.3558 0.0055 2.5943
H 1.9934 -1.1699 1.2023
H 2.0844 3.1264 0.2297
H 2.8665 0.9534 -1.4225
H 0.9662 0.0686 -2.4593
H -0.7112 -1.7279 -2.2097
H -2.8914 -2.4089 -1.2548
H -2.5229 0.6275 1.7325
H -0.3415 1.2989 0.7957